**Conformers, computed (isolated molecules, atoms numbered as in the SMILES, hydrogens last, from a machine-learned potential, ±0.4 kJ/mol)**

**COC[C@H](C)C[Si@@](C)(CCN)c1cnsn1**

conformer: shape | relative energy (kJ/mol)
1: C1-O2-C3-C4 -175°; O2-C3-C4-C5 -166°; C3-C4-C6-Si7 -60°; C4-C6-Si7-C8 -166°; C6-Si7-C9-C10 -57° | 0.00
2: C1-O2-C3-C4 -175°; O2-C3-C4-C5 -166°; C3-C4-C6-Si7 -62°; C4-C6-Si7-C8 -168°; C6-Si7-C9-C10 -57° | 6.19
3: C1-O2-C3-C4 -180°; O2-C3-C4-C5 -172°; C3-C4-C6-Si7 -65°; C4-C6-Si7-C8 92°; C6-Si7-C9-C10 52°; hydrogen bond N11-H···N16 2.29 Å | 8.70
4: C1-O2-C3-C4 83°; O2-C3-C4-C5 -165°; C3-C4-C6-Si7 -55°; C4-C6-Si7-C8 -51°; C6-Si7-C9-C10 76° | 10.02
5: C1-O2-C3-C4 -179°; O2-C3-C4-C5 -61°; C3-C4-C6-Si7 -173°; C4-C6-Si7-C8 41°; C6-Si7-C9-C10 -67° | 13.09

**COC[C@H](C)OB(O)c1nc(S(N)(=O)=O)no1**

1: C1-O2-C3-C4 -174°; O2-C3-C4-C5 -165°; C3-C4-O6-B7 -78°; C4-O6-B7-O8 14°; O6-B7-O8-H27 14°; hydrogen bond O8-H···O2 1.81 Å | 0.00
2: C1-O2-C3-C4 -175°; O2-C3-C4-C5 -165°; C3-C4-O6-B7 -79°; C4-O6-B7-O8 15°; O6-B7-O8-H27 14°; hydrogen bond O8-H···O2 1.82 Å | 4.16
3: C1-O2-C3-C4 -177°; O2-C3-C4-C5 -62°; C3-C4-O6-B7 -89°; C4-O6-B7-O8 -178°; O6-B7-O8-H27 -180° | 15.35
4: C1-O2-C3-C4 -177°; O2-C3-C4-C5 174°; C3-C4-O6-B7 44°; C4-O6-B7-O8 6°; O6-B7-O8-H27 180° | 16.95
5: C1-O2-C3-C4 -159°; O2-C3-C4-C5 175°; C3-C4-O6-B7 -70°; C4-O6-B7-O8 -53°; O6-B7-O8-H27 7° | 22.64

**COC[C@H](C)c1[nH]nnc1[C@H](C)CCl**

1: C1-O2-C3-C4 -179°; O2-C3-C4-C5 62°; C3-C4-C6-N7 46°; N9-C10-C11-C12 62°; C10-C11-C13-Cl14 -173°; hydrogen bond N7-H···O2 2.18 Å | 0.00
2: C1-O2-C3-C4 -179°; O2-C3-C4-C5 60°; C3-C4-C6-N7 49°; N9-C10-C11-C12 -159°; C10-C11-C13-Cl14 68°; hydrogen bond N7-H···O2 2.15 Å | 3.31
3: C1-O2-C3-C4 -180°; O2-C3-C4-C5 61°; C3-C4-C6-N7 45°; N9-C10-C11-C12 -107°; C10-C11-C13-Cl14 -58°; hydrogen bond N7-H···O2 2.17 Å | 6.77
4: C1-O2-C3-C4 -177°; O2-C3-C4-C5 -60°; C3-C4-C6-N7 70°; N9-C10-C11-C12 52°; C10-C11-C13-Cl14 -66° | 8.08
5: C1-O2-C3-C4 -178°; O2-C3-C4-C5 62°; C3-C4-C6-N7 47°; N9-C10-C11-C12 20°; C10-C11-C13-Cl14 62°; hydrogen bond N7-H···O2 2.19 Å | 10.25

**COC[C@H](C)c1cc(OC)c(C)nn1**

1: C1-O2-C3-C4 179°; O2-C3-C4-C5 59°; C3-C4-C6-C7 71°; C7-C8-O9-C10 0° | 0.00
2: C1-O2-C3-C4 179°; O2-C3-C4-C5 57°; C3-C4-C6-C7 67°; C7-C8-O9-C10 0° | 0.07
3: C1-O2-C3-C4 -175°; O2-C3-C4-C5 -172°; C3-C4-C6-C7 -90°; C7-C8-O9-C10 0° | 0.08
4: C1-O2-C3-C4 177°; O2-C3-C4-C5 -66°; C3-C4-C6-C7 -151°; C7-C8-O9-C10 0° | 2.57
5: C1-O2-C3-C4 -178°; O2-C3-C4-C5 -58°; C3-C4-C6-C7 79°; C7-C8-O9-C10 0° | 4.71

**COC[C@H](C)c1cnc(N)c(C/N=N/C2(F)CSC2)n1**

1: C1-O2-C3-C4 178°; O2-C3-C4-C5 -62°; C3-C4-C6-C7 -120°; N8-C9-N10-H31 -151°; C9-C11-C12-N13 -82°; hydrogen bond N10-H···N14 2.17 Å | 0.00
2: C1-O2-C3-C4 178°; O2-C3-C4-C5 -61°; C3-C4-C6-C7 -118°; N8-C9-N10-H31 -146°; C9-C11-C12-N13 -58°; hydrogen bond N10-H···N13 2.22 Å | 3.14
3: C1-O2-C3-C4 -73°; O2-C3-C4-C5 -56°; C3-C4-C6-C7 -116°; N8-C9-N10-H31 -145°; C9-C11-C12-N13 -57°; hydrogen bond N10-H···N13 2.21 Å | 3.75
4: C1-O2-C3-C4 178°; O2-C3-C4-C5 -63°; C3-C4-C6-C7 -119°; N8-C9-N10-H31 -152°; C9-C11-C12-N13 -77°; hydrogen bond N10-H···N14 2.18 Å | 4.41
5: C1-O2-C3-C4 -102°; O2-C3-C4-C5 -173°; C3-C4-C6-C7 -109°; N8-C9-N10-H31 -13°; C9-C11-C12-N13 -58°; hydrogen bond N10-H···N13 2.21 Å | 7.95

**COC[C@H](C)c1cnc2cc(NC(=O)c3nnc(Br)[nH]3)nnc2n1**

1: C1-O2-C3-C4 178°; O2-C3-C4-C5 63°; C3-C4-C6-C7 80°; C10-C11-N12-C13 0°; C11-N12-C13-O14 1° | 0.00
2: C1-O2-C3-C4 178°; O2-C3-C4-C5 -65°; C3-C4-C6-C7 -137°; C10-C11-N12-C13 1°; C11-N12-C13-O14 0° | 1.90
3: C1-O2-C3-C4 -180°; O2-C3-C4-C5 66°; C3-C4-C6-C7 -64°; C10-C11-N12-C13 -1°; C11-N12-C13-O14 2° | 6.06
4: C1-O2-C3-C4 -72°; O2-C3-C4-C5 -58°; C3-C4-C6-C7 -92°; C10-C11-N12-C13 -1°; C11-N12-C13-O14 1° | 7.82